Proton affinities, calculated (isolated molecules, 298.15 K, machine-learned potential, ±0.5 kcal/mol)

C=CCNC(=O)OCC(C)=O

ion formed,atom,proton affinity (kcal/mol)
C=CCNC(=[OH+])OCC(C)=O,O,214.0

COC1CC(SC)CCC1S

ion formed,atom,proton affinity (kcal/mol)
COC1CC([SH+]C)CCC1S,S,204.9
C[OH+]C1CC(SC)CCC1S,O,203.3
COC1CC(SC)CCC1[SH2+],S,199.2

CC(C)(C)CC(O)CC(N)=O

ion formed,atom,proton affinity (kcal/mol)
CC(C)(C)CC(O)CC(N)=[OH+],O,220.5

CC(C)(C)C1CC(C(=O)O)CO1

ion formed,atom,proton affinity (kcal/mol)
CC(C)(C)C1CC(C(=O)O)C[OH+]1,O,206.7
CC(C)(C)C1CC(C(O)=[OH+])CO1,O,204.6

CSCNC(=O)c1cccc(C(F)(F)F)c1

ion formed,atom,proton affinity (kcal/mol)
CSCNC(=[OH+])c1cccc(C(F)(F)F)c1,O,212.9
C[SH+]CNC(=O)c1cccc(C(F)(F)F)c1,S,202.3

N#CC1CCC(S)CC1

ion formed,atom,proton affinity (kcal/mol)
[NH+]#CC1CCC(S)CC1,N,192.9
N#CC1CCC([SH2+])CC1,S,187.1

COC(=O)C=CC(C=O)C=O

ion formed,atom,proton affinity (kcal/mol)
COC(=[OH+])C=CC(C=O)C=O,O,198.6
COC(=O)C=CC(C=O)C=[OH+],O,191.7

COC(=O)c1cccc(C(=O)CNC(C)=O)c1

ion formed,atom,proton affinity (kcal/mol)
COC(=O)c1cccc(C(=O)CNC(C)=[OH+])c1,O,218.0
COC(=[OH+])c1cccc(C(=O)CNC(C)=O)c1,O,214.3
C[OH+]C(=O)c1cccc(C(=O)CNC(C)=O)c1,O,183.2

NCC1NC1Cl

ion formed,atom,proton affinity (kcal/mol)
[NH3+]CC1NC1Cl,N,223.1
NCC1[NH2+]C1Cl,N,219.5